Reaction thermochemistry (computed, gas phase, 298.15 K, from a machine-learned potential, ±0.6 kcal/mol):

reaction: type; ΔH (kcal/mol); ΔG (kcal/mol)
CN=CCCCO + C -> CCC=NC + CCO: exchange of groups with methane; 5.1; 2.3
CN=CCCCO + ClCl -> CN=CCCC(O)Cl + Cl: chlorination of a saturated carbon; -37.2; -35.9
CN=CCCCO + C -> C=NC + CCCCO: exchange of groups with methane; 10.6; 8.0
CN=CCCCO + ClCl -> CN=CC(Cl)CCO + Cl: chlorination of a saturated carbon; -28.5; -27.9
CN=CCCCO -> C=CCC=NC + O: loss of water; 11.0; -1.0
CN=CCCCO + [H][H] -> CNCCCCO: hydrogenation of the C=N bond; -20.5; -11.3
CN=CCCCO -> CN=CCCC=O + [H][H]: loss of hydrogen from the alcohol; 19.2; 9.5
N#CC1NC(=O)NC1=O + ClCl -> N#CC1(Cl)NC(=O)NC1=O + Cl: chlorination of a saturated carbon; -23.9; -23.2
N#CC1NC(=O)NC1=O + C -> C#N + CC1NC(=O)NC1=O: exchange of groups with methane; -1.3; -1.7
N#CC1NC(=O)NC1=O + O -> NC(=O)C1NC(=O)NC1=O: addition of water to the C≡N bond; -28.4; -16.3
N#CCCCCON=O + O -> N#CCCCCO + O=NO: hydrolysis of the nitrite; 5.3; 4.4
N#CCCCCON=O + ClCl -> N#CCC(Cl)CCON=O + Cl: chlorination of a saturated carbon; -29.2; -28.3
N#CCCCCON=O + O -> NC(=O)CCCCON=O: addition of water to the C≡N bond; -17.8; -5.8
N#CCCCCON=O + C -> CCCC#N + CCON=O: exchange of groups with methane; 2.3; -0.1
N#CCCCCON=O + ClCl -> N#CC(Cl)CCCON=O + Cl: chlorination of a saturated carbon; -23.8; -23.0
N#CCCCCON=O + C -> C#N + CCCCCON=O: exchange of groups with methane; 10.2; 9.5
C=CCC1C=CNC=C1 + Cl -> C=CCC1C=CNC(Cl)C1: addition of hydrogen chloride to the C=C bond; -14.1; -2.8
C=CCC1C=CNC=C1 + Br -> CC(Br)CC1C=CNC=C1: addition of hydrogen bromide to the C=C bond; -20.2; -8.9
C=CCC1C=CNC=C1 + O -> C=CCC1C=CNC(O)C1: addition of water to the C=C bond; -10.0; 1.8
C=CCC1C=CNC=C1 + ClCl -> C=CC(Cl)C1C=CNC=C1 + Cl: chlorination of a saturated carbon; -31.3; -30.6
C=CCC1C=CNC=C1 + C -> C=CC + CC1C=CNC=C1: exchange of groups with methane; 2.7; 0.9
C=CCC1C=CNC=C1 + [H][H] -> CCCC1C=CNC=C1: hydrogenation of the C=C bond; -30.0; -21.2
C=CCC1C=CNC=C1 + BrBr -> C=CCC1C=CNC(Br)C1Br: addition of bromine to the C=C bond; -27.1; -15.0
C=CCC1C=CNC=C1 + C=CC=C -> C1=CCC(CC2C=CNC=C2)CC1: Diels-Alder reaction with 1,3-butadiene; -39.1; -23.9
C=CC(F)OC(C)=N + ClCl -> C=CC(F)(Cl)OC(C)=N + Cl: chlorination of a saturated carbon; -26.6; -25.5
C=CC(F)OC(C)=N + [H][H] -> CCC(F)OC(C)=N: hydrogenation of the C=C bond; -33.0; -24.2
C=CC(F)OC(C)=N + Br -> CC(=N)OC(F)CCBr: addition of hydrogen bromide to the C=C bond; -19.0; -7.8
C=CC(F)OC(C)=N + Cl -> CC(=N)OC(F)CCCl: addition of hydrogen chloride to the C=C bond; -16.8; -5.8
C=CC(F)OC(C)=N + C=CC=C -> CC(=N)OC(F)C1CC=CCC1: Diels-Alder reaction with 1,3-butadiene; -41.8; -26.8
C=CC(F)OC(C)=N + C -> C=C + CC(=N)OC(C)F: exchange of groups with methane; 2.0; 1.3
C=CC(F)OC(C)=N + BrBr -> CC(=N)OC(F)C(Br)CBr: addition of bromine to the C=C bond; -27.2; -15.2
C=CC(F)OC(C)=N + O -> CC(=N)OC(F)CCO: addition of water to the C=C bond; -11.3; 0.3
C#CCC(=O)NCCO + C -> C#C + CCC(=O)NCCO: exchange of groups with methane; 7.2; 6.9
C#CCC(=O)NCCO -> C#CCC(=O)NC=C + O: loss of water; 7.2; -4.4
C#CCC(=O)NCCO + ClCl -> C#CC(Cl)C(=O)NCCO + Cl: chlorination of a saturated carbon; -22.0; -21.5
C#CCC(=O)NCCO -> C#CCC(=O)NCC=O + [H][H]: loss of hydrogen from the alcohol; 18.6; 9.2
C#CCC(=O)NCCO + [H][H] -> C=CCC(=O)NCCO: hydrogenation of the C#C bond to C=C; -39.1; -30.4
C#CCC(=O)NCCO + O -> C#CCC(=O)O + NCCO: hydrolysis of the C(=O)-N bond; 9.4; 7.6
C#CCC(=O)NCCO + C -> C#CCC + O=CNCCO: exchange of groups with methane; 9.0; 6.8
C#CCC(=O)NCCO + ClCl -> C#CCC(=O)NCC(O)Cl + Cl: chlorination of a saturated carbon; -35.3; -34.2
CC#Cc1ncn[nH]1 + [H][H] -> CC=Cc1ncn[nH]1: hydrogenation of the C#C bond to C=C; -42.4; -32.8
CC#Cc1ncn[nH]1 + ClCl -> CC#Cc1nc(Cl)n[nH]1 + Cl: chlorination of the aromatic ring; -26.6; -26.1
CC#Cc1ncn[nH]1 + O[N+](=O)[O-] -> CC#Cc1nc([N+](=O)[O-])n[nH]1 + O: nitration of the aromatic ring with nitric acid; -21.6; -20.4
CC#Cc1ncn[nH]1 + ClCl -> ClCC#Cc1ncn[nH]1 + Cl: chlorination of a saturated carbon; -22.8; -22.1
CC#Cc1ncn[nH]1 + C -> C#CC + Cc1ncn[nH]1: exchange of groups with methane; 3.8; 3.0
CC#Cc1ncn[nH]1 + C -> C#Cc1ncn[nH]1 + CC: exchange of groups with methane; 8.5; 8.8
CC(=O)C=CCOO + C#N -> CC(O)(C#N)C=CCOO: addition of hydrogen cyanide to the carbonyl group; -8.8; 2.7
CC(=O)C=CCOO + Cl -> CC(=O)CC(Cl)COO: addition of hydrogen chloride to the C=C bond; -15.0; -3.6
CC(=O)C=CCOO + O -> CC(O)(O)C=CCOO: hydration of the carbonyl group; -3.1; 9.2
CC(=O)C=CCOO + CSC -> CC(=O)C=CCO + CS(C)=O: oxidation of dimethyl sulfide by the hydroperoxide; -45.6; -45.2
CC(=O)C=CCOO + [H][H] -> CC(O)C=CCOO: hydrogenation of the C=O bond; -12.4; -3.4
CC(=O)C=CCOO + BrBr -> CC(=O)C(Br)C(Br)COO: addition of bromine to the C=C bond; -28.0; -14.5
CC(=O)C=CCOO + Cl -> CC(=O)C(Cl)CCOO: addition of hydrogen chloride to the C=C bond; -16.1; -3.8
CC(=O)C=CCOO + O -> CC(=O)CC(O)COO: addition of water to the C=C bond; -13.2; -0.5